Relaxed molecules: calculated positions (Å); atoms in no particular order

atom x y z
C1 0.610 0.361 -1.329
H2 1.175 1.374 1.412
H3 1.154 1.205 -0.886
C4 -1.905 -0.007 1.232
H5 -3.569 0.524 2.511
H6 2.623 -2.069 -2.798
C7 -0.570 0.222 0.906
C8 0.136 1.179 1.640
H9 -2.469 -0.744 0.675
C10 2.000 -1.600 -2.046
H11 -0.266 1.878 -3.449
H12 2.649 -2.867 -0.463
C13 0.097 -0.555 -0.200
F14 -2.393 2.321 3.945
H15 1.004 -3.154 -0.970
H16 0.880 -2.022 1.176
C17 1.231 -1.442 0.321
Si18 -0.814 1.118 -2.306
H19 -1.677 0.032 -2.818
H20 2.049 -0.808 0.671
H21 -0.656 -1.226 -0.632
C22 1.531 -0.369 -2.267
H23 -1.626 2.025 -1.471
H24 0.066 2.633 3.238
H25 1.808 0.140 -3.184
C26 -0.471 1.891 2.667
C27 -2.534 0.695 2.256
C28 -1.800 1.634 2.953
C29 1.735 -2.363 -0.782

Bonds of each atom but hydrogen, with their lengths:
C1: H3 1.098, C13 1.542, Si18 1.886, C22 1.504
C4: C7 1.393, H9 1.082, C27 1.392
C7: C4 1.393, C8 1.398, C13 1.507
C8: H2 1.081, C7 1.398, C26 1.389
C10: H6 1.083, C22 1.336, C29 1.500
C13: C1 1.542, C7 1.507, C17 1.531, H21 1.097
F14: C28 1.345
C17: C13 1.531, H16 1.091, H20 1.093, C29 1.523
Si18: C1 1.886, H11 1.478, H19 1.479, H23 1.476
C22: C1 1.504, C10 1.336, H25 1.085
C26: C8 1.389, H24 1.079, C28 1.384
C27: C4 1.392, H5 1.080, C28 1.381
C28: F14 1.345, C26 1.384, C27 1.381
C29: C10 1.500, H12 1.091, H15 1.093, C17 1.523

Double bond: C10=C22
Aromatic bonds: C4:C7, C4:C27, C7:C8, C8:C26, C26:C28, C27:C28

SMILES: Fc1ccc([C@@H]2CCC=C[C@H]2[SiH3])cc1

Atoms in the order of the SMILES: F14, C28, C26, C8, C7, C13, C17, C29, C10, C22, C1, Si18, C4, C27

---

atom x y z
C1 -2.368 0.458 -1.483
C2 1.657 -0.675 1.171
H3 -0.116 0.021 -2.525
H4 -0.919 -2.247 -0.400
H5 -0.687 3.236 -2.160
C6 -1.033 -0.273 0.431
H7 -2.934 0.718 0.563
C8 -0.382 -1.468 0.128
C9 3.100 -0.875 1.536
S10 0.467 1.221 -2.642
C11 -2.442 -0.032 -0.052
H12 -0.819 1.649 1.358
H13 1.428 -2.605 0.263
C14 0.999 0.515 1.477
O15 -2.611 -0.238 -2.441
H16 1.530 1.294 2.009
C17 0.943 -1.666 0.497
C18 -0.890 2.173 -2.076
C19 -0.327 0.716 1.112
N20 -2.007 1.808 -1.597
H21 3.329 -1.931 1.667
H22 3.753 -0.490 0.751
H23 3.348 -0.353 2.459
H24 -3.021 -0.953 -0.047

Bonds of each atom but hydrogen, with their lengths:
C1: C11 1.514, O15 1.209, N20 1.402
C2: C9 1.502, C14 1.394, C17 1.395
C6: C8 1.394, C11 1.509, C19 1.393
C8: H4 1.084, C6 1.394, C17 1.390
C9: C2 1.502, H21 1.088, H22 1.091, H23 1.089
S10: H3 1.339, C18 1.752
C11: C1 1.514, C6 1.509, H7 1.088, H24 1.088
C14: C2 1.394, H16 1.083, C19 1.390
O15: C1 1.209
C17: C2 1.395, C8 1.390, H13 1.082
C18: H5 1.085, S10 1.752, N20 1.269
C19: C6 1.393, H12 1.083, C14 1.390
N20: C1 1.402, C18 1.269

Double bonds: C1=O15, C18=N20
Aromatic bonds: C2:C14, C2:C17, C6:C8, C6:C19, C8:C17, C14:C19

N20=C18 Z: C1 and S10 on the same side

SMILES: Cc1ccc(CC(=O)/N=C\S)cc1

Atoms in the order of the SMILES: C9, C2, C14, C19, C6, C11, C1, O15, N20, C18, S10, C8, C17

---

atom x y z
H1 2.694 -2.562 0.147
H2 -0.467 -3.078 0.562
H3 2.584 -1.354 -1.134
H4 0.553 -2.930 2.009
H5 0.477 2.524 -0.961
H6 -1.593 4.471 1.037
C7 -1.296 2.890 0.091
H8 -1.424 0.908 -1.774
C9 -0.693 0.730 -0.994
H10 -0.926 -1.976 1.876
O11 -0.832 3.910 0.842
C12 -0.322 -0.526 -0.723
P13 0.873 -1.013 0.559
H14 -0.765 -1.324 -1.314
C15 -0.184 1.954 -0.301
H16 1.456 -2.724 -1.113
C17 -0.088 -2.385 1.315
O18 -2.453 2.786 -0.217
H19 0.403 1.710 0.583
C20 2.003 -2.013 -0.492

Bonds of each atom but hydrogen, with their lengths:
C7: O11 1.349, C15 1.505, O18 1.202
C9: H8 1.084, C12 1.337, C15 1.496
O11: H6 0.965, C7 1.349
C12: C9 1.337, P13 1.819, H14 1.087
P13: C12 1.819, C17 1.838, C20 1.839
C15: H5 1.094, C7 1.505, C9 1.496, H19 1.089
C17: H2 1.091, H4 1.091, H10 1.088, P13 1.838
O18: C7 1.202
C20: H1 1.090, H3 1.088, P13 1.839, H16 1.091

Double bonds: C7=O18, C9=C12

C12=C9 Z: P13 and C15 on the same side

SMILES: CP(C)/C=C\CC(=O)O

Atoms in the order of the SMILES: C17, P13, C20, C12, C9, C15, C7, O18, O11